# Heats of reaction (computed, isolated molecules, 298.15 K, ±2 kJ/mol)

reaction	type	ΔH (kJ/mol)
O=COCCCCl + hydrogen peroxide (OO) ⇌ O=C(O)OCCCCl + water (O)	oxidation of the C(=O)-H group with hydrogen peroxide	-341
O=COCCCCl + water (O) ⇌ O=COCCCO + hydrogen chloride (Cl)	exchange of chlorine for hydroxyl	16
O=COCCCCl ⇌ C=CCOC=O + hydrogen chloride (Cl)	loss of hydrogen chloride	68
O=COCCCCl + chlorine (ClCl) ⇌ O=COC(Cl)CCCl + hydrogen chloride (Cl)	chlorination of a saturated carbon	-124
O=COCCCCl + water (O) ⇌ formic acid (O=CO) + OCCCCl	hydrolysis of the C(=O)-O bond	17
O=COCCCCl + methane (C) ⇌ CCCOC=O + chloromethane (CCl)	exchange of groups with methane	19
O=COCCCCl + chlorine (ClCl) ⇌ O=COCCC(Cl)Cl + hydrogen chloride (Cl)	chlorination of a saturated carbon	-113
O=COCCCCl + methane (C) ⇌ chloroethane (CCCl) + CCOC=O	exchange of groups with methane	10